Enthalpies of isomers, computed (gas phase, 298.15 K):

C11H10N2O2 (±0.011 eV):

isomer: enthalpy above the lowest of these (eV)
- CC(=O)/C(Cc1ccc(C#N)cc1)=N/O: 0.000
- CC(=O)/C(Cc1ccc(C#N)cc1)=N\O: 0.211

C4H8N2O (±0.007 eV):

- C=CC/C(N)=N/O: 0.000
- C=CC/C(N)=N\O: 0.204

C5H8BrNO2 (±0.008 eV):

- NC(=O)[C@@H](Br)C[C@@H]1CO1: 0.000
- NC(=O)[C@@H](Br)C[C@H]1CO1: 0.001

C10H9FN2 (±0.02 eV):

- N#CCCC(=N)c1ccc(F)cc1: 0.000
- N#Cc1ccc(/C=N/CCF)cc1: 0.269
- N#CC/C=N/Cc1ccc(F)cc1: 0.469

C14H27BClN2O3P (±0.014 eV):

- C[P@@](CCl)[C@@H]1CN(C=O)[C@H]2CC[C@H](N)[C@H](CCB(O)O)C[C@@H]12: 0.000
- C[P@@](CCl)[C@@H]1CN(C=O)[C@@H]2CC[C@@H](N)[C@H](CCB(O)O)C[C@H]21: 0.008
- C[P@@](CCl)[C@@H]1CN(C=O)[C@H]2CC[C@H](N)[C@@H](CCB(O)O)C[C@@H]12: 0.102
- C[P@@](CCl)[C@@H]1CN(C=O)[C@@H]2CC[C@H](N)[C@H](CCB(O)O)C[C@@H]21: 0.162

C12H16N2O (±0.011 eV):

- ON[C@@H]1CC[C@H]2CNc3ccccc3[C@H]21: 0.000
- ON[C@@H]1CC[C@@H]2CNc3ccccc3[C@@H]21: 0.034
- ON[C@@H]1CC[C@H]2CNc3ccccc3[C@@H]21: 0.150
- ON[C@@H]1CC[C@@H]2CNc3ccccc3[C@H]21: 0.151